Distorted molecules, computed positions (Å) and forces (kcal/mol/Å, ±0.2). Atoms in the order of the SMILES, hydrogens last

C=CC[C@H](/C=C\C1CC1)OC=C

Energy above the relaxed shape: 8.6 kcal/mol

atom x y z Fx Fy Fz
C1 2.793 -1.919 -2.253 23.5 -4.5 -36.5
C2 2.063 -2.119 -1.181 1.2 5.9 27.0
C3 1.957 -1.143 -0.032 -16.0 -7.7 -27.9
C4 0.496 -0.751 0.185 13.5 7.6 -20.1
C5 0.423 0.301 1.224 -11.3 -4.2 38.2
C6 -0.171 1.498 1.146 27.2 -1.8 10.7
C7 -0.736 2.112 -0.014 -15.9 6.3 -47.2
C8 -1.880 3.044 0.194 -68.4 -1.7 -41.8
C9 -0.638 3.634 -0.262 39.2 -0.6 13.2
O10 -0.204 -1.959 0.522 -17.1 20.2 3.4
C11 -1.575 -1.768 0.612 16.1 -17.9 -5.9
C12 -2.368 -2.796 0.917 1.7 5.1 1.5
H13 3.367 -1.002 -2.391 -3.4 -4.9 0.1
H14 2.902 -2.699 -3.035 -4.7 16.4 13.5
H15 1.548 -3.049 -1.076 -8.6 -9.2 3.5
H16 2.345 -1.569 0.864 4.4 -11.1 18.3
H17 2.545 -0.257 -0.229 1.2 6.6 -4.4
H18 0.119 -0.350 -0.784 0.8 -8.9 12.7
H19 0.800 0.027 2.228 -2.2 -0.4 -16.6
H20 -0.127 2.147 2.012 -1.3 -1.8 5.0
H21 -0.752 1.531 -0.946 -2.2 5.2 13.0
H22 -2.276 3.202 1.172 4.7 3.2 13.3
H23 -2.714 3.046 -0.567 23.1 -6.2 21.2
H24 -0.050 4.133 0.499 1.2 4.8 -6.5
H25 -0.491 3.970 -1.289 -4.7 -3.1 9.6
H26 -1.934 -0.778 0.341 0.6 -2.8 3.9
H27 -1.982 -3.783 1.150 0.7 5.5 -1.3
H28 -3.430 -2.638 0.951 -3.5 0.1 0.0

C=C/C=C\[C@H](OC=C)C(C)(C)C

Energy above the relaxed shape: 12.7 kcal/mol

atom x y z Fx Fy Fz
C1 3.045 0.304 -2.507 53.3 45.3 29.3
C2 1.980 0.292 -1.706 -19.4 -4.7 -3.7
C3 1.907 0.943 -0.385 32.5 -10.6 -38.1
C4 0.871 0.922 0.419 -33.9 -8.0 5.6
C5 -0.443 0.224 0.134 -9.7 33.0 82.4
O6 -1.527 1.106 0.544 2.5 5.4 6.5
C7 -1.837 2.178 -0.238 24.7 -30.6 -5.8
C8 -1.266 2.502 -1.393 9.6 7.3 -14.2
C9 -0.655 -1.061 0.963 -16.8 7.8 0.1
C10 0.396 -2.046 0.503 15.9 6.2 15.9
C11 -2.082 -1.644 0.656 48.0 -1.3 -14.1
C12 -0.504 -0.768 2.489 -39.9 -43.3 -22.2
H13 3.092 -0.131 -3.474 -4.5 -8.8 -12.4
H14 3.989 0.908 -2.191 -38.7 -29.2 -11.9
H15 1.090 -0.211 -2.113 7.6 3.9 11.5
H16 2.817 1.443 -0.077 0.5 2.8 0.4
H17 0.943 1.459 1.344 -4.5 1.6 8.9
H18 -0.622 0.044 -0.851 -1.4 -17.4 -68.2
H19 -2.639 2.712 0.185 -19.0 12.8 7.9
H20 -0.393 2.023 -1.830 -7.3 -2.0 6.4
H21 -1.646 3.343 -1.947 -2.4 3.2 2.2
H22 0.254 -2.959 1.034 -1.4 -19.2 9.3
H23 1.412 -1.694 0.745 -7.7 -1.5 -4.6
H24 0.350 -2.280 -0.545 -2.4 2.0 -13.0
H25 -2.200 -2.581 1.182 -0.4 -7.3 -0.3
H26 -2.163 -1.795 -0.432 -2.9 -2.5 9.1
H27 -2.829 -0.978 0.974 -23.0 20.9 8.4
H28 -0.717 -1.738 3.014 9.3 18.9 -6.4
H29 -1.257 -0.063 2.835 4.8 4.5 -2.0
H30 0.481 -0.456 2.679 26.5 10.9 12.9

CC(C)(C)/C=C/C=N/[C@H]1CO1

Energy above the relaxed shape: 219.3 kcal/mol

atom x y z Fx Fy Fz
C1 0.487 0.386 -2.529 -18.1 149.9 -186.6
C2 -0.295 -0.629 -2.004 -8.9 -85.5 16.8
C3 0.429 -1.959 -2.374 -57.3 -76.2 -64.1
C4 -1.909 -0.503 -2.381 142.6 -307.5 -119.5
C5 -0.073 -0.611 -0.567 -23.2 37.3 157.5
C6 0.472 0.479 0.249 -105.4 -176.1 14.9
C7 0.402 0.423 1.745 100.9 20.4 -36.8
N8 1.319 1.240 2.337 -144.5 -45.3 32.2
C9 0.881 1.165 3.794 282.7 162.4 -19.3
C10 -0.091 1.623 4.740 -146.3 58.0 -196.6
O11 0.265 0.388 4.558 -45.1 -240.4 43.0
H12 1.491 0.484 -2.384 62.9 -12.4 20.4
H13 0.136 1.454 -2.531 -6.7 -19.0 28.1
H14 0.445 0.513 -3.863 3.5 -30.0 76.1
H15 -0.017 -2.849 -1.779 1.0 29.0 -30.6
H16 0.454 -2.223 -3.578 -18.4 16.0 65.1
H17 1.446 -2.173 -2.182 33.5 29.0 18.4
H18 -2.030 0.292 -1.981 -71.7 231.0 96.0
H19 -2.212 -1.464 -1.910 -19.5 27.8 4.0
H20 -1.857 -0.812 -3.483 -16.5 38.4 30.9
H21 -0.523 -1.450 0.146 13.1 34.0 -44.8
H22 1.054 1.017 -0.324 65.2 91.6 -39.5
H23 0.036 -0.457 2.345 -15.5 27.0 -22.0
H24 1.983 1.525 4.330 -52.8 -27.8 -30.1
H25 -0.369 1.915 5.586 3.4 72.4 176.6
H26 -1.150 1.801 4.200 41.2 -4.0 10.0